## Vibrations, calculated (isolated molecules, harmonic)

### CC(=O)[C@@H]1C[C@H](C#N)N[C@@H]1/C=N\O, C8H11N3O2

Vibrational wavenumbers, cm⁻¹: 35, 43, 73, 83, 128, 132, 184, 211, 222, 238, 278, 338, 389, 433, 492, 523, 561, 576, 612, 648, 667, 682, 776, 848, 882, 900, 904, 954, 970, 993, 1016, 1038, 1060, 1102, 1140, 1156, 1190, 1217, 1258, 1280, 1307, 1324, 1331, 1346, 1368, 1383, 1408, 1414, 1451, 1477, 1490, 1513, 1701, 1773, 2280, 3041, 3057, 3074, 3094, 3113, 3134, 3146, 3164, 3166, 3554, 3843
Zero-point energy: 120.4 kcal/mol
Entropy at 298.15 K (vibrations below 60 cm^-1 counted as 60): 476.0 J/(mol K)
Rotational constants (GHz): 1.057, 0.662, 0.507

### C#Cc1cc(C(=O)OC)cc(S(C)(=O)=O)c1, C11H10O4S

Vibrational wavenumbers, cm⁻¹: 26, 41, 71, 94, 102, 121, 148, 158, 198, 212, 222, 255, 286, 305, 324, 347, 362, 394, 457, 466, 498, 530, 545, 582, 601, 642, 670, 693, 749, 777, 787, 874, 903, 932, 953, 966, 976, 980, 1012, 1034, 1126, 1145, 1184, 1186, 1217, 1241, 1272, 1330, 1336, 1352, 1384, 1453, 1459, 1462, 1465, 1483, 1497, 1508, 1622, 1646, 1784, 2172, 3059, 3069, 3153, 3166, 3176, 3186, 3210, 3215, 3226, 3461
Zero-point energy: 119.4 kcal/mol
Entropy at 298.15 K (vibrations below 60 cm^-1 counted as 60): 530.4 J/(mol K)
Rotational constants (GHz): 0.544, 0.357, 0.227

### C[C@@H]1NCC[C@@H]1C(N)=O, C6H12N2O

Vibrational wavenumbers, cm⁻¹: 64, 87, 190, 209, 236, 267, 309, 397, 464, 491, 543, 614, 681, 703, 769, 797, 834, 886, 923, 940, 964, 1023, 1061, 1077, 1091, 1142, 1164, 1180, 1223, 1250, 1264, 1294, 1320, 1351, 1360, 1387, 1409, 1424, 1438, 1501, 1503, 1509, 1533, 1618, 1758, 2941, 2999, 3043, 3082, 3095, 3116, 3118, 3132, 3134, 3508, 3534, 3689
Zero-point energy: 116.7 kcal/mol
Entropy at 298.15 K (vibrations below 60 cm^-1 counted as 60): 386.1 J/(mol K)
Rotational constants (GHz): 2.296, 1.506, 1.217

### C[C@@H]1NCC[C@H]1C(N)=O, C6H12N2O

Vibrational wavenumbers, cm⁻¹: 50, 73, 189, 222, 229, 248, 330, 376, 390, 459, 575, 641, 688, 742, 777, 803, 836, 888, 923, 937, 967, 1000, 1033, 1081, 1104, 1125, 1152, 1164, 1222, 1244, 1255, 1290, 1317, 1325, 1378, 1385, 1390, 1412, 1443, 1498, 1504, 1508, 1541, 1616, 1757, 3013, 3032, 3054, 3079, 3091, 3108, 3114, 3118, 3130, 3510, 3534, 3706
Zero-point energy: 116.6 kcal/mol
Entropy at 298.15 K (vibrations below 60 cm^-1 counted as 60): 389.3 J/(mol K)
Rotational constants (GHz): 2.604, 1.286, 1.171